Calculated positions (pm), a relaxed molecule. Atoms in the order of the SMILES, hydrogens last

21
C11H7F3
C 544.2 -12.6 19.2
C 425.1 2.0 33.5
C 285.5 20.3 52.9
C 193.7 -26.3 -33.5
C 48.7 -12.3 -20.4
C -12.0 66.5 77.9
C -149.9 75.2 86.9
C -229.9 4.8 -2.9
C -379.0 17.1 3.5
F -424.4 112.0 -79.7
F -439.9 -96.8 -31.3
F -421.6 49.4 126.1
C -171.6 -73.3 -101.9
C -33.3 -81.2 -110.4
H 648.7 -25.9 5.8
H 255.8 73.6 142.2
H 228.6 -80.6 -120.5
H 48.4 122.4 147.9
H -195.7 136.0 163.4
H -233.7 -127.8 -171.4
H 12.2 -142.3 -187.1

Bonds of each atom but hydrogen, with their lengths:
C1: C2 120.8, H15 106.2
C2: C1 120.8, C3 142.1
C3: C2 142.1, C4 134.4, H16 108.2
C4: C3 134.4, C5 146.3, H17 108.3
C5: C4 146.3, C6 139.8, C14 139.9
C6: C5 139.8, C7 138.5, H18 108.0
C7: C6 138.5, C8 139.4, H19 107.9
C8: C7 139.4, C9 149.7, C13 138.9
C9: C8 149.7, F10 134.1, F11 133.8, F12 133.7
F10: C9 134.1
F11: C9 133.8
F12: C9 133.7
C13: C8 138.9, C14 138.8, H20 108.0
C14: C5 139.9, C13 138.8, H21 108.1

Double bond: C3=C4
Triple bond: C1#C2
Aromatic bonds: C5:C6, C5:C14, C6:C7, C7:C8, C8:C13, C13:C14

SMILES: C#C/C=C/c1ccc(C(F)(F)F)cc1